Conformers, computed (isolated molecules, atoms numbered as in the SMILES, hydrogens last, ±0.1 kcal/mol)

C1CCC[C@H]2[C@@H](CC1)CSC[C@H]1CCCN[C@H]12

| conformer | shape | energy above the lowest (kcal/mol) |
| --- | --- | --- |
| 1 | C11 on C12 equatorial; C5 on C17 axial | 0.00 |
| 2 | C11 on C12 axial; C5 on C17 equatorial | 0.49 |
| 3 | differs in other angles | 0.67 |
| 4 | differs in other angles | 1.91 |
| 5 | C11 on C12 axial; C5 on C17 equatorial | 2.17 |

C1CCC[C@H]2[C@@H](CC1)CSC[C@H]1CCCN[C@@H]12

| conformer | shape | energy above the lowest (kcal/mol) |
| --- | --- | --- |
| 1 | C11 on C12 equatorial; C5 on C17 equatorial | 0.00 |
| 2 | C11 on C12 equatorial; C5 on C17 equatorial | 1.20 |
| 3 | differs in other angles | 2.07 |
| 4 | differs in other angles | 3.19 |
| 5 | differs in other angles | 4.79 |

CCO[C@]12CC[C@@]1(C(=O)Nc1cccc(C=O)c1)N[C@H](F)N2

| conformer | shape | energy above the lowest (kcal/mol) |
| --- | --- | --- |
| 1 | C1-C2-O3-C4 165°; C2-O3-C4-C5 34°; C6-C7-C8-O9 6°; C7-C8-N10-C11 173°; C8-N10-C11-C12 11° | 0.00 |
| 2 | C1-C2-O3-C4 175°; C2-O3-C4-C5 -64°; C6-C7-C8-O9 2°; C7-C8-N10-C11 170°; C8-N10-C11-C12 -163° | 0.70 |
| 3 | C1-C2-O3-C4 155°; C2-O3-C4-C5 164°; C6-C7-C8-O9 -16°; C7-C8-N10-C11 171°; C8-N10-C11-C12 18° | 2.39 |
| 4 | C1-C2-O3-C4 -145°; C2-O3-C4-C5 172°; C6-C7-C8-O9 -21°; C7-C8-N10-C11 172°; C8-N10-C11-C12 -161° | 3.16 |

CCO[C@]12CC[C@@]1(C(=O)Nc1cccc(C=O)c1)N[C@@H](F)N2

| conformer | shape | energy above the lowest (kcal/mol) |
| --- | --- | --- |
| 1 | C1-C2-O3-C4 168°; C2-O3-C4-C5 25°; C6-C7-C8-O9 -15°; C7-C8-N10-C11 173°; C8-N10-C11-C12 178°; hydrogen bond N10-H···N19 2.14 Å | 0.00 |
| 2 | C1-C2-O3-C4 -70°; C2-O3-C4-C5 -162°; C6-C7-C8-O9 -30°; C7-C8-N10-C11 173°; C8-N10-C11-C12 -176°; hydrogen bond N10-H···N19 2.13 Å | 0.19 |
| 3 | C1-C2-O3-C4 176°; C2-O3-C4-C5 -55°; C6-C7-C8-O9 -18°; C7-C8-N10-C11 174°; C8-N10-C11-C12 -175°; hydrogen bond N10-H···N19 2.14 Å | 0.27 |
| 4 | C1-C2-O3-C4 178°; C2-O3-C4-C5 -73°; C6-C7-C8-O9 36°; C7-C8-N10-C11 -180°; C8-N10-C11-C12 23°; hydrogen bond N10-H···O3 1.93 Å | 2.89 |
| 5 | C1-C2-O3-C4 -170°; C2-O3-C4-C5 166°; C6-C7-C8-O9 -67°; C7-C8-N10-C11 -176°; C8-N10-C11-C12 -13° | 3.38 |